## Calculated proton affinities (isolated molecules, 298.15 K, ±2 kJ/mol)

### C=C(C=CF)CN

ion formed: atom; proton affinity (kJ/mol)
- C=C(C=CF)C[NH3+]: N; 930.3

### C=C(C=CO)S(C)(=O)=O

- C=C(C=CO)S(C)(=O)=[OH+]: O; 824.8

### C=C(C=COC)C1CO1

- C=C(C=COC)C1C[OH+]1: O; 854.7